Computed bond lengths and angles of CN(CC=O)[C@@]1(CCC[C@@H]2CCCO2)CCS[C@@H]2CCC[C@@H]21 (isolated molecules, atoms numbered as in the SMILES, hydrogens last)

bond: length (Å)
C1-N2: 1.457
N2-C3: 1.440
C3-C4: 1.511
C4=O5: 1.204
N2-C6: 1.490
C6-C7: 1.547
C7-C8: 1.527
C8-C9: 1.523
C9-C10: 1.510
C10-C11: 1.535
C11-C12: 1.542
C12-C13: 1.531
C13-O14: 1.417
C6-C15: 1.537
C15-C16: 1.521
C16-S17: 1.807
S17-C18: 1.815
C18-C19: 1.527
C19-C20: 1.543
C20-C21: 1.546
C21-C22: 1.537
C22-C6: 1.540
O14-C10: 1.422
C22-C18: 1.532

angle: value (degrees)
C1-N2-C3: 109.0
C1-N2-C6: 116.0
C3-N2-C6: 115.3
N2-C3-C4: 113.9
C3-C4-O5: 125.8
N2-C6-C7: 110.9
N2-C6-C15: 108.2
N2-C6-C22: 106.7
C7-C6-C15: 111.3
C7-C6-C22: 110.3
C15-C6-C22: 109.3
C6-C7-C8: 117.9
C7-C8-C9: 111.0
C8-C9-C10: 112.6